**Effects of one substituent (computed, isolated molecules, 298.15 K, ±0.5 kcal/mol)**

**Bond dissociation enthalpy**

| substituent | molecule | product | bond dissociation enthalpy (kcal/mol) |
| --- | --- | --- | --- |
| methyl | COC(=O)c1ccc(C)nn1 | COC(=O)c1[c]cc(C)nn1 + [H] | 113.2 |
| dimethylamino | COC(=O)c1ccc(N(C)C)nn1 | COC(=O)c1[c]cc(N(C)C)nn1 + [H] | 113.0 |
| bromo | COC(=O)c1ccc(Br)nn1 | COC(=O)c1[c]cc(Br)nn1 + [H] | 113.8 |
| trifluoromethyl | COC(=O)c1ccc(C(F)(F)F)nn1 | COC(=O)c1[c]cc(C(F)(F)F)nn1 + [H] | 114.4 |
| cyano | COC(=O)c1ccc(C#N)nn1 | COC(=O)c1[c]cc(C#N)nn1 + [H] | 114.4 |
| formyl | COC(=O)c1ccc(C=O)nn1 | COC(=O)c1[c]cc(C=O)nn1 + [H] | 114.0 |
| methylsulfonyl | COC(=O)c1ccc(S(C)(=O)=O)nn1 | COC(=O)c1[c]cc(S(C)(=O)=O)nn1 + [H] | 114.4 |
| vinyl | C=Cc1ccc(C(=O)OC)nn1 | C=Cc1c[c]c(C(=O)OC)nn1 + [H] | 113.3 |
| aminomethyl | COC(=O)c1ccc(CN)nn1 | COC(=O)c1[c]cc(CN)nn1 + [H] | 113.2 |
| amino | COC(=O)c1ccc(N)nn1 | COC(=O)c1[c]cc(N)nn1 + [H] | 113.5 |
| methoxy | COC(=O)c1ccc(OC)nn1 | COC(=O)c1[c]cc(OC)nn1 + [H] | 113.7 |
| carbamoyl | COC(=O)c1ccc(C(N)=O)nn1 | COC(=O)c1[c]cc(C(N)=O)nn1 + [H] | 114.1 |
| phenyl | COC(=O)c1ccc(-c2ccccc2)nn1 | COC(=O)c1[c]cc(-c2ccccc2)nn1 + [H] | 113.3 |
| methoxycarbonyl | COC(=O)c1ccc(C(=O)OC)nn1 | COC(=O)c1[c]cc(C(=O)OC)nn1 + [H] | 113.9 |
| carboxy | COC(=O)c1ccc(C(=O)O)nn1 | COC(=O)c1[c]cc(C(=O)O)nn1 + [H] | 114.7 |
| tert-butyl | COC(=O)c1ccc(C(C)(C)C)nn1 | COC(=O)c1[c]cc(C(C)(C)C)nn1 + [H] | 112.9 |
| methylthio | COC(=O)c1ccc(SC)nn1 | COC(=O)c1[c]cc(SC)nn1 + [H] | 113.7 |
| H | COC(=O)c1cccnn1 | COC(=O)c1[c]ccnn1 + [H] | 113.4 |
| chloro | COC(=O)c1ccc(Cl)nn1 | COC(=O)c1[c]cc(Cl)nn1 + [H] | 113.9 |
| ethyl | CCc1ccc(C(=O)OC)nn1 | CCc1c[c]c(C(=O)OC)nn1 + [H] | 113.2 |
| nitro | COC(=O)c1ccc([N+](=O)[O-])nn1 | COC(=O)c1[c]cc([N+](=O)[O-])nn1 + [H] | 114.8 |
| acetoxy | COC(=O)c1ccc(OC(C)=O)nn1 | COC(=O)c1[c]cc(OC(C)=O)nn1 + [H] | 114.0 |
| acetyl | COC(=O)c1ccc(C(C)=O)nn1 | COC(=O)c1[c]cc(C(C)=O)nn1 + [H] | 113.8 |
| mercapto | COC(=O)c1ccc(S)nn1 | COC(=O)c1[c]cc(S)nn1 + [H] | 113.8 |
| cyclopropyl | COC(=O)c1ccc(C2CC2)nn1 | COC(=O)c1[c]cc(C2CC2)nn1 + [H] | 113.3 |
| hydroxy | COC(=O)c1ccc(O)nn1 | COC(=O)c1[c]cc(O)nn1 + [H] | 114.1 |
| isopropyl | COC(=O)c1ccc(C(C)C)nn1 | COC(=O)c1[c]cc(C(C)C)nn1 + [H] | 113.1 |
| benzyl | COC(=O)c1ccc(Cc2ccccc2)nn1 | COC(=O)c1[c]cc(Cc2ccccc2)nn1 + [H] | 113.4 |
| fluoro | COC(=O)c1ccc(F)nn1 | COC(=O)c1[c]cc(F)nn1 + [H] | 114.2 |
| hydroxymethyl | COC(=O)c1ccc(CO)nn1 | COC(=O)c1[c]cc(CO)nn1 + [H] | 114.1 |
| ethynyl | C#Cc1ccc(C(=O)OC)nn1 | C#Cc1c[c]c(C(=O)OC)nn1 + [H] | 113.6 |
| acetamido | COC(=O)c1ccc(NC(C)=O)nn1 | COC(=O)c1[c]cc(NC(C)=O)nn1 + [H] | 114.0 |

**Deprotonation enthalpy**

| substituent | molecule | product | deprotonation enthalpy (kcal/mol) |
| --- | --- | --- | --- |
| nitro | CC(=O)NCC(N)C[N+](=O)[O-] | CC(=O)NCC([NH-])C[N+](=O)[O-] | 367.1 |
| bromo | CC(=O)NCC(N)CBr | CC(=O)NCC([NH-])CBr | 366.8 |
| hydroxy | CC(=O)NCC(N)CO | CC(=O)NCC([NH-])CO | 370.7 |
| ethyl | CCCC(N)CNC(C)=O | CCCC([NH-])CNC(C)=O | 377.1 |
| methyl | CCC(N)CNC(C)=O | CCC([NH-])CNC(C)=O | 378.8 |
| cyano | CC(=O)NCC(N)CC#N | CC(=O)NCC([NH-])CC#N | 367.5 |
| trifluoromethyl | CC(=O)NCC(N)CC(F)(F)F | CC(=O)NCC([NH-])CC(F)(F)F | 370.7 |
| methoxycarbonyl | COC(=O)CC(N)CNC(C)=O | COC(=O)CC([NH-])CNC(C)=O | 374.9 |
| methylsulfonyl | CC(=O)NCC(N)CS(C)(=O)=O | CC(=O)NCC([NH-])CS(C)(=O)=O | 369.0 |
| fluoro | CC(=O)NCC(N)CF | CC(=O)NCC([NH-])CF | 372.7 |
| benzyl | CC(=O)NCC(N)CCc1ccccc1 | CC(=O)NCC([NH-])CCc1ccccc1 | 373.8 |
| cyclopropyl | CC(=O)NCC(N)CC1CC1 | CC(=O)NCC([NH-])CC1CC1 | 379.2 |
| acetamido | CC(=O)NCC(N)CNC(C)=O | CC(=O)NCC([NH-])CNC(C)=O | 368.4 |
| tert-butyl | CC(=O)NCC(N)CC(C)(C)C | CC(=O)NCC([NH-])CC(C)(C)C | 374.8 |
| hydroxymethyl | CC(=O)NCC(N)CCO | CC(=O)NCC([NH-])CCO | 366.3 |
| vinyl | C=CCC(N)CNC(C)=O | C=CCC([NH-])CNC(C)=O | 377.4 |
| phenyl | CC(=O)NCC(N)Cc1ccccc1 | CC(=O)NCC([NH-])Cc1ccccc1 | 374.8 |
| ethynyl | C#CCC(N)CNC(C)=O | C#CCC([NH-])CNC(C)=O | 375.1 |
| chloro | CC(=O)NCC(N)CCl | CC(=O)NCC([NH-])CCl | 373.5 |
| aminomethyl | CC(=O)NCC(N)CCN | CC(=O)NCC([NH-])CCN | 373.2 |
| carbamoyl | CC(=O)NCC(N)CC(N)=O | CC(=O)NCC([NH-])CC(N)=O | 363.6 |
| mercapto | CC(=O)NCC(N)CS | CC(=O)NCC([NH-])CS | 374.6 |
| formyl | CC(=O)NCC(N)CC=O | CC(=O)NCC([NH-])CC=O | 371.9 |
| dimethylamino | CC(=O)NCC(N)CN(C)C | CC(=O)NCC([NH-])CN(C)C | 378.9 |
| methylthio | CSCC(N)CNC(C)=O | CSCC([NH-])CNC(C)=O | 376.3 |
| isopropyl | CC(=O)NCC(N)CC(C)C | CC(=O)NCC([NH-])CC(C)C | 377.2 |
| amino | CC(=O)NCC(N)CN | CC(=O)NCC([NH-])CN | 375.9 |
| acetoxy | CC(=O)NCC(N)COC(C)=O | CC(=O)NCC([NH-])COC(C)=O | 376.3 |
| methoxy | COCC(N)CNC(C)=O | COCC([NH-])CNC(C)=O | 378.6 |
| H | CC(=O)NCC(C)N | CC(=O)NCC(C)[NH-] | 378.9 |
| acetyl | CC(=O)CC(N)CNC(C)=O | CC(=O)CC([NH-])CNC(C)=O | 375.0 |